Calculated bond strengths of c1snc2c1CCC2 (gas phase, 298.15 K, ±0.02 eV)

| bond | radicals formed | bond dissociation enthalpy (eV) |
| --- | --- | --- |
| C-H | [c]1snc2c1CCC2 + hydrogen atom ([H]) | 5.060 |
| C-H | [CH]1CCc2nscc21 + hydrogen atom ([H]) | 3.799 |
| C-H | [CH]1Cc2csnc2C1 + hydrogen atom ([H]) | 4.217 |
| C-H | [CH]1CCc2csnc21 + hydrogen atom ([H]) | 3.825 |